A distorted molecule: computed forces (kJ/mol/nm, ±9) and positions (nm); atoms in the order of the SMILES, hydrogens last

# CC(C)/C=C(/O)CC(F)F

Energy above the relaxed shape: 569.4 kJ/mol

{"atoms": ["C", "C", "C", "C", "C", "O", "C", "C", "F", "F", "H", "H", "H", "H", "H", "H", "H", "H", "H", "H", "H", "H"],
 "forces": [[-5654.0, 2292.0, 2381.0], [8742.0, -5000.0, 3495.0], [311.0, 5892.0, -6960.0], [485.0, 598.0, 4549.0], [-8528.0, 1432.0, -3508.0], [3663.0, -887.0, -5890.0], [-1831.0, -9401.0, 2985.0], [8961.0, 8868.0, 658.0], [-248.0, -823.0, -210.0], [-1494.0, -801.0, -1351.0], [265.0, -965.0, 145.0], [1800.0, -1021.0, -2494.0], [674.0, -1129.0, -390.0], [-339.0, -811.0, -1395.0], [-2895.0, 629.0, 1761.0], [-807.0, 120.0, 2207.0], [68.0, -905.0, 736.0], [-213.0, -91.0, -2236.0], [647.0, 269.0, 4559.0], [698.0, 108.0, -1389.0], [-1184.0, 2691.0, 290.0], [-3120.0, -1065.0, 2061.0]],
 "positions": [[-0.2259, -0.1261, -0.0325], [-0.1457, -0.0076, -0.0129], [-0.189, 0.1208, -0.0087], [-0.0079, -0.032, -0.0978], [0.1261, -0.0489, -0.0541], [0.2105, -0.0604, -0.15], [0.176, -0.0429, 0.076], [0.2336, 0.0697, 0.1144], [0.1529, 0.1784, 0.1284], [0.3081, 0.0684, 0.2376], [-0.2807, -0.1157, -0.1274], [-0.3175, -0.1019, 0.0581], [-0.1858, -0.2163, 0.003], [-0.1043, -0.0127, 0.0977], [-0.2665, 0.1418, 0.0515], [-0.2096, 0.1428, -0.1271], [-0.1138, 0.2019, -0.0018], [-0.0223, -0.0256, -0.1996], [0.1766, -0.0643, -0.2541], [0.0964, -0.0658, 0.1566], [0.2491, -0.1424, 0.0814], [0.3342, 0.1078, 0.032]]}